Conformers (calculated, isolated molecules, atoms numbered as in the SMILES, hydrogens last, ±0.1 kcal/mol):

Cc1cnc(NC(=O)[C@@]23CNCC[C@H]2CCCO3)o1:

| conformer | shape | relative energy (kcal/mol) |
| --- | --- | --- |
| 1 | N4-C5-N6-C7 -152°; C5-N6-C7-O8 -7°; N6-C7-C9-C10 82°; C7 on C9 axial; O18 on C9 equatorial; C15 on C14 equatorial; C7 on C9 axial; C10 on C9 equatorial; C13 on C14 equatorial | 0.00 |
| 2 | N4-C5-N6-C7 -172°; C5-N6-C7-O8 -4°; N6-C7-C9-C10 83°; C7 on C9 axial; O18 on C9 equatorial; C15 on C14 equatorial; C7 on C9 axial; C10 on C9 equatorial; C13 on C14 equatorial | 0.12 |
| 3 | N4-C5-N6-C7 8°; C5-N6-C7-O8 1°; N6-C7-C9-C10 82°; C7 on C9 axial; O18 on C9 equatorial; C15 on C14 equatorial; C7 on C9 axial; C10 on C9 equatorial; C13 on C14 equatorial | 1.89 |
| 4 | N4-C5-N6-C7 10°; C5-N6-C7-O8 -1°; N6-C7-C9-C10 73°; C7 on C9 axial; O18 on C9 equatorial; C15 on C14 equatorial; C7 on C9 axial; C10 on C9 equatorial; C13 on C14 equatorial | 3.15 |

Cc1cnc(NC(=O)Cc2conc2C(F)F)cn1:

| conformer | shape | relative energy (kcal/mol) |
| --- | --- | --- |
| 1 | N4-C5-N6-C7 177°; C5-N6-C7-O8 2°; N6-C7-C9-C10 91°; C7-C9-C10-C11 71°; N13-C14-C15-F16 118° | 0.00 |
| 2 | N4-C5-N6-C7 175°; C5-N6-C7-O8 3°; N6-C7-C9-C10 85°; C7-C9-C10-C11 70°; N13-C14-C15-F16 118° | 0.01 |
| 3 | N4-C5-N6-C7 -178°; C5-N6-C7-O8 0°; N6-C7-C9-C10 97°; C7-C9-C10-C11 72°; N13-C14-C15-F16 118° | 0.07 |

Cc1cnc(NC(=O)N(N)c2noc(C(=O)O)n2)cc1C(F)F:

| conformer | shape | relative energy (kcal/mol) |
| --- | --- | --- |
| 1 | N4-C5-N6-C7 179°; C5-N6-C7-O8 0°; N6-C7-N9-N10 180°; C7-N9-N10-H29 57°; C7-N9-C11-N12 180°; hydrogen bond N6-H···N18 1.90 Å | 0.00 |
| 2 | N4-C5-N6-C7 179°; C5-N6-C7-O8 1°; N6-C7-N9-N10 179°; C7-N9-N10-H29 56°; C7-N9-C11-N12 179°; hydrogen bond N6-H···N18 1.91 Å | 0.26 |
| 3 | N4-C5-N6-C7 -175°; C5-N6-C7-O8 -1°; N6-C7-N9-N10 1°; C7-N9-N10-H29 122°; C7-N9-C11-N12 -180°; hydrogen bond O17-H···N18 2.16 Å | 0.27 |
| 4 | N4-C5-N6-C7 176°; C5-N6-C7-O8 0°; N6-C7-N9-N10 180°; C7-N9-N10-H29 55°; C7-N9-C11-N12 0°; hydrogen bond N6-H···N12 1.89 Å; hydrogen bond O17-H···N18 2.17 Å | 0.54 |
| 5 | N4-C5-N6-C7 178°; C5-N6-C7-O8 1°; N6-C7-N9-N10 0°; C7-N9-N10-H29 -122°; C7-N9-C11-N12 0° | 0.91 |

Cc1cnc(NCc2cncn2C#N)c(OCN)c1NO:

| conformer | shape | relative energy (kcal/mol) |
| --- | --- | --- |
| 1 | N4-C5-N6-C7 -2°; C5-N6-C7-C8 91°; N6-C7-C8-C9 -125°; C5-C15-O16-C17 90°; C15-O16-C17-N18 -165° | 0.00 |
| 2 | N4-C5-N6-C7 -8°; C5-N6-C7-C8 85°; N6-C7-C8-C9 -121°; C5-C15-O16-C17 81°; C15-O16-C17-N18 65° | 0.93 |
| 3 | N4-C5-N6-C7 -10°; C5-N6-C7-C8 166°; N6-C7-C8-C9 122°; C5-C15-O16-C17 86°; C15-O16-C17-N18 -175° | 1.50 |
| 4 | N4-C5-N6-C7 14°; C5-N6-C7-C8 63°; N6-C7-C8-C9 71°; C5-C15-O16-C17 84°; C15-O16-C17-N18 73° | 2.16 |
| 5 | N4-C5-N6-C7 -131°; C5-N6-C7-C8 43°; N6-C7-C8-C9 -108°; C5-C15-O16-C17 77°; C15-O16-C17-N18 179° | 3.41 |

Cc1cnc(NO)nc1B(O)OCO:

| conformer | shape | relative energy (kcal/mol) |
| --- | --- | --- |
| 1 | N4-C5-N6-O7 37°; C5-N6-O7-H20 -97°; N8-C9-B10-O11 -2°; C9-B10-O11-H21 1°; C9-B10-O12-C13 -179°; hydrogen bond O11-H···N8 2.14 Å; hydrogen bond O14-H···O11 2.21 Å | 0.00 |
| 2 | N4-C5-N6-O7 150°; C5-N6-O7-H20 108°; N8-C9-B10-O11 3°; C9-B10-O11-H21 -1°; C9-B10-O12-C13 177°; hydrogen bond O11-H···N8 2.12 Å | 1.67 |
| 3 | N4-C5-N6-O7 -36°; C5-N6-O7-H20 96°; N8-C9-B10-O11 144°; C9-B10-O11-H21 -178°; C9-B10-O12-C13 1°; hydrogen bond O14-H···N8 1.92 Å | 1.82 |
| 4 | N4-C5-N6-O7 36°; C5-N6-O7-H20 -95°; N8-C9-B10-O11 142°; C9-B10-O11-H21 -178°; C9-B10-O12-C13 2°; hydrogen bond O14-H···N8 1.93 Å | 1.89 |
| 5 | N4-C5-N6-O7 146°; C5-N6-O7-H20 96°; N8-C9-B10-O11 -97°; C9-B10-O11-H21 3°; C9-B10-O12-C13 6° | 7.64 |

Cc1cnc(NP(C)C)c(C)c1:

| conformer | shape | relative energy (kcal/mol) |
| --- | --- | --- |
| 1 | N4-C5-N6-P7 -1°; C5-N6-P7-C8 52° | 0.00 |
| 2 | N4-C5-N6-P7 3°; C5-N6-P7-C8 179° | 1.39 |
| 3 | N4-C5-N6-P7 -121°; C5-N6-P7-C8 -170° | 2.46 |
| 4 | N4-C5-N6-P7 -118°; C5-N6-P7-C8 88° | 2.46 |